Bonds broken and formed, calculated (isolated molecules, 298.15 K, bond dissociation enthalpies in kJ/mol, ±2 kJ/mol)

CCc1ccc2ccccc2n1 + Cl -> CC(Cl)c1ccc2ccccc2n1 + [H][H]; broken C-H in CCc1ccc2ccccc2n1 363.2, Cl-H in Cl 431.1; formed C-Cl in CC(Cl)c1ccc2ccccc2n1 300.6, H-H in [H][H] 435.4; ΔH 794.3 - 736.0 = 58.3 kJ/mol